Bonds broken and formed (calculated, gas phase, 298.15 K, bond dissociation enthalpies in kcal/mol, machine-learned potential, ±0.5 kcal/mol)

CC(=O)NCCC(C)Cc1ccccc1 + ClCl -> CC(=O)NCCC(C)Cc1cccc(Cl)c1 + Cl: ΔH -28.0 kcal/mol
  broken: C-H in CC(=O)NCCC(C)Cc1ccccc1 112.2, Cl-Cl in ClCl 57.8
  formed: C-Cl in CC(=O)NCCC(C)Cc1cccc(Cl)c1 95.0, H-Cl in Cl 103.0

COc1cnnc(S)c1 + C -> Cc1cnnc(S)c1 + CO: ΔH -0.9 kcal/mol
  broken: C-O in COc1cnnc(S)c1 102.7, C-H in C 104.7
  formed: C-C in Cc1cnnc(S)c1 103.6, O-H in CO 104.7

C=Cc1cccnc1P(=O)(O)O + S -> C=CS + O=P(O)(O)c1ccccn1: ΔH 8.0 kcal/mol
  broken: C-C in C=Cc1cccnc1P(=O)(O)O 117.9, S-H in S 90.9
  formed: C-S in C=CS 86.2, C-H in O=P(O)(O)c1ccccn1 114.6

CC(=O)CO[SiH2]C(N)=O + Br -> CBr + NC(=O)[SiH2]OCC=O: ΔH 13.1 kcal/mol
  broken: C-C in CC(=O)CO[SiH2]C(N)=O 86.9, Br-H in Br 87.2
  formed: C-Br in CBr 70.2, C-H in NC(=O)[SiH2]OCC=O 90.8